## Geometry (calculated, isolated molecules, Å, at the energy minimum)

### CC(C)(C)[C@H]1CCC[C@H]2[C@H]3CCC[C@H](S(C)(=O)=O)[C@@H]3C[C@H]21, C18H32O2S

53
CC(C)(C)[C@H]1CCC[C@H]2[C@H]3CCC[C@H](S(C)(=O)=O)[C@@H]3C[C@H]21 C18H32O2S
H 0.78 -3.53 3.21
H -1.89 -0.46 -2.16
H 3.55 -1.43 1.33
H -3.57 2.05 -1.96
C 1.59 -0.74 0.77
H 1.77 -1.28 3.75
H -2.52 3.05 -0.96
H 1.42 -3.37 1.57
H -1.68 -4.52 2.55
O -0.49 -3.01 -0.40
H 3.01 -0.02 2.23
H 0.64 1.67 -2.40
C -0.20 -2.00 2.02
H 2.97 -2.48 3.35
C 1.05 -2.81 2.43
H 1.83 3.92 0.23
C -2.64 2.05 -1.38
H -0.92 0.00 -3.56
C -1.48 1.69 -2.31
H -2.38 2.69 -4.00
C -0.69 0.15 0.47
O -2.54 -2.42 0.88
H 0.35 -0.00 2.35
H -0.87 -1.87 2.87
H -2.65 0.35 -3.53
C 1.64 0.48 -0.14
H 1.31 1.87 1.49
H -1.04 1.06 0.94
H 2.30 2.98 -1.17
C 0.19 2.97 -0.79
H -1.95 -5.11 0.89
C -1.27 -4.57 1.54
C -1.74 0.31 -2.92
H 2.38 0.36 -0.93
H 1.54 -1.61 0.11
C -1.44 2.71 -3.45
C 2.16 -1.88 2.93
H -0.48 3.03 0.07
C 1.93 1.79 0.58
H 0.18 -0.42 -1.39
C 0.22 -0.63 1.46
C 1.63 2.99 -0.31
H -0.64 2.48 -4.15
H -0.01 3.85 -1.41
C 0.22 0.45 -0.74
H -1.57 -0.41 0.17
S -1.20 -2.93 0.86
C -0.10 1.69 -1.59
H 2.96 1.82 0.92
H -2.76 1.34 -0.57
H -0.29 -5.03 1.53
H -1.30 3.72 -3.08
C 2.68 -0.97 1.80

Rotational constants (GHz): 0.437, 0.222, 0.163

### CC(C)(C)[C@H]1CCC[C@H]2[C@H]3CCC[C@@H](S(C)(=O)=O)[C@@H]3C[C@H]21, C18H32O2S

53
CC(C)(C)[C@H]1CCC[C@H]2[C@H]3CCC[C@@H](S(C)(=O)=O)[C@@H]3C[C@H]21 C18H32O2S
H -1.48 -0.18 0.71
H -0.67 -0.35 2.96
H 1.29 -0.70 -3.28
C 0.37 1.58 2.92
C 0.07 0.42 -1.91
H 4.13 0.19 0.42
C 2.41 0.33 -0.86
H -4.25 -2.77 -1.90
H -1.52 0.16 -4.11
C -0.75 -0.61 -3.99
H -0.49 1.86 0.23
C -0.40 -0.79 -1.10
H -0.42 0.39 4.53
H 2.15 1.84 4.16
C -1.64 -1.39 -1.74
H -0.78 1.12 -1.99
H -3.12 -3.95 -2.65
H -3.89 -4.31 -1.08
H 2.98 0.47 -1.78
H -1.41 2.55 3.69
C 2.39 0.60 1.63
C -1.32 -1.78 -3.19
H 1.29 2.12 -1.27
H 0.93 -0.37 3.71
H 0.82 0.88 -3.89
H 1.50 3.35 3.50
H 0.69 2.53 4.84
S -2.16 -2.82 -0.79
H -0.60 -2.60 -3.16
H -1.65 1.81 2.11
C 0.28 1.08 0.35
O -2.72 -2.36 0.45
H 2.99 0.87 2.50
C 0.03 0.23 3.56
H -2.48 -0.69 -1.69
H 0.37 -1.56 -1.17
H 1.47 2.49 1.36
H 3.50 1.82 0.25
H 0.02 -1.00 1.02
C -0.93 2.36 2.72
H 2.12 -0.45 1.74
O -1.08 -3.76 -0.78
C -0.45 -0.28 0.36
C -3.49 -3.53 -1.72
C 1.08 1.09 -0.97
C 1.23 2.37 3.91
H 2.22 -0.74 -0.77
H -0.74 3.32 2.24
H -2.22 -2.14 -3.69
C 3.21 0.77 0.35
H -0.49 -0.96 -4.99
C 1.13 1.46 1.57
C 0.47 0.02 -3.31

Rotational constants (GHz): 0.439, 0.195, 0.156

### Cc1cccc(F)c1Cl, C7H6ClF

15
Cc1cccc(F)c1Cl C7H6ClF
H 0.53 -2.52 1.05
F -0.90 2.28 1.86
H 0.38 -2.69 -0.71
C -0.48 0.12 1.03
C -0.03 -2.21 0.17
C 0.00 -0.72 0.02
H -1.06 -2.56 0.31
C 0.08 2.09 -0.26
C 0.52 -0.12 -1.13
H 0.90 -0.75 -1.92
H 0.97 1.70 -2.17
C -0.44 1.50 0.88
C 0.56 1.26 -1.27
H 0.10 3.16 -0.34
Cl -1.13 -0.54 2.48

Rotational constants (GHz): 1.766, 1.544, 0.828

### C1CC[C@]23CCC[C@H]2NC[C@H]3C1, C11H19N

31
C1CC[C@]23CCC[C@H]2NC[C@H]3C1 C11H19N
H -2.73 1.41 0.58
H 3.27 0.08 1.21
H -1.70 -0.40 -2.37
H -1.77 2.04 -2.41
H 0.07 -1.55 -1.24
H 0.31 -2.32 0.72
H 1.27 -0.40 -1.78
C 1.45 0.88 0.36
N -2.27 0.80 -0.08
C -0.56 -0.37 1.06
H -0.38 -0.01 -3.46
H 2.25 -1.95 2.22
H -2.09 -1.31 -0.16
C 1.62 -1.10 1.94
H -0.82 2.36 0.03
C 0.25 -0.49 -1.41
C -2.00 -0.50 0.57
H -0.00 2.13 -2.27
C 2.31 -0.29 0.84
H -0.27 -2.07 2.36
H 1.52 -0.48 2.83
C -0.73 0.09 -2.44
C -0.89 1.55 -2.00
C 0.23 -1.58 1.52
C -0.97 1.41 -0.49
H 1.30 1.59 1.18
H -2.72 -0.69 1.36
H 2.54 -0.94 -0.00
C 0.10 0.36 -0.11
H -0.58 0.34 1.89
H 1.97 1.42 -0.45

Rotational constants (GHz): 1.597, 0.864, 0.716